## Calculated bond lengths and angles (gas phase, atoms numbered as in the SMILES, hydrogens last)

### ON[C@@H]1CCCN[C@H](O)CC1

{"bond": "O1-N2", "length_angstrom": 1.440}
{"bond": "N2-C3", "length_angstrom": 1.466}
{"bond": "C3-C4", "length_angstrom": 1.531}
{"bond": "C4-C5", "length_angstrom": 1.529}
{"bond": "C5-C6", "length_angstrom": 1.532}
{"bond": "C6-N7", "length_angstrom": 1.457}
{"bond": "N7-C8", "length_angstrom": 1.441}
{"bond": "C8-O9", "length_angstrom": 1.419}
{"bond": "C8-C10", "length_angstrom": 1.523}
{"bond": "C10-C11", "length_angstrom": 1.527}
{"bond": "C11-C3", "length_angstrom": 1.537}

{"angle": "O1-N2-C3", "value_degrees": 107.7}
{"angle": "N2-C3-C4", "value_degrees": 105.0}
{"angle": "N2-C3-C11", "value_degrees": 113.8}
{"angle": "C4-C3-C11", "value_degrees": 114.4}
{"angle": "C3-C4-C5", "value_degrees": 118.1}
{"angle": "C4-C5-C6", "value_degrees": 117.7}
{"angle": "C5-C6-N7", "value_degrees": 117.4}
{"angle": "C6-N7-C8", "value_degrees": 119.2}
{"angle": "N7-C8-O9", "value_degrees": 109.6}
{"angle": "N7-C8-C10", "value_degrees": 116.7}
{"angle": "O9-C8-C10", "value_degrees": 105.1}
{"angle": "C8-C10-C11", "value_degrees": 115.3}
{"angle": "C10-C11-C3", "value_degrees": 113.8}

### C#C[C@@H]1CCC=C[C@@H]1Cc1ccccc1

{"bond": "C1#C2", "length_angstrom": 1.206}
{"bond": "C2-C3", "length_angstrom": 1.466}
{"bond": "C3-C4", "length_angstrom": 1.534}
{"bond": "C4-C5", "length_angstrom": 1.524}
{"bond": "C5-C6", "length_angstrom": 1.500}
{"bond": "C6=C7", "length_angstrom": 1.335}
{"bond": "C7-C8", "length_angstrom": 1.504}
{"bond": "C8-C9", "length_angstrom": 1.534}
{"bond": "C9-C10", "length_angstrom": 1.505}
{"bond": "C10:C11", "length_angstrom": 1.394}
{"bond": "C11:C12", "length_angstrom": 1.392}
{"bond": "C12:C13", "length_angstrom": 1.390}
{"bond": "C13:C14", "length_angstrom": 1.392}
{"bond": "C14:C15", "length_angstrom": 1.390}
{"bond": "C8-C3", "length_angstrom": 1.540}
{"bond": "C15:C10", "length_angstrom": 1.396}

{"angle": "C1-C2-C3", "value_degrees": 178.6}
{"angle": "C2-C3-C4", "value_degrees": 110.3}
{"angle": "C2-C3-C8", "value_degrees": 112.2}
{"angle": "C4-C3-C8", "value_degrees": 109.1}
{"angle": "C3-C4-C5", "value_degrees": 111.1}
{"angle": "C4-C5-C6", "value_degrees": 111.7}
{"angle": "C5-C6-C7", "value_degrees": 123.3}
{"angle": "C6-C7-C8", "value_degrees": 123.9}
{"angle": "C7-C8-C9", "value_degrees": 111.1}
{"angle": "C7-C8-C3", "value_degrees": 110.8}
{"angle": "C9-C8-C3", "value_degrees": 113.0}
{"angle": "C8-C9-C10", "value_degrees": 112.5}
{"angle": "C9-C10-C11", "value_degrees": 121.3}
{"angle": "C9-C10-C15", "value_degrees": 120.1}

### C#C[C@@H]1CCC=C[C@H]1Cc1ccccc1

{"bond": "C1#C2", "length_angstrom": 1.206}
{"bond": "C2-C3", "length_angstrom": 1.462}
{"bond": "C3-C4", "length_angstrom": 1.532}
{"bond": "C4-C5", "length_angstrom": 1.523}
{"bond": "C5-C6", "length_angstrom": 1.500}
{"bond": "C6=C7", "length_angstrom": 1.334}
{"bond": "C7-C8", "length_angstrom": 1.504}
{"bond": "C8-C9", "length_angstrom": 1.542}
{"bond": "C9-C10", "length_angstrom": 1.505}
{"bond": "C10:C11", "length_angstrom": 1.396}
{"bond": "C11:C12", "length_angstrom": 1.391}
{"bond": "C12:C13", "length_angstrom": 1.390}
{"bond": "C13:C14", "length_angstrom": 1.391}
{"bond": "C14:C15", "length_angstrom": 1.391}
{"bond": "C8-C3", "length_angstrom": 1.536}
{"bond": "C15:C10", "length_angstrom": 1.396}

{"angle": "C1-C2-C3", "value_degrees": 178.8}
{"angle": "C2-C3-C4", "value_degrees": 111.5}
{"angle": "C2-C3-C8", "value_degrees": 111.1}
{"angle": "C4-C3-C8", "value_degrees": 110.4}
{"angle": "C3-C4-C5", "value_degrees": 110.1}
{"angle": "C4-C5-C6", "value_degrees": 111.4}
{"angle": "C5-C6-C7", "value_degrees": 123.1}
{"angle": "C6-C7-C8", "value_degrees": 124.4}
{"angle": "C7-C8-C9", "value_degrees": 111.7}
{"angle": "C7-C8-C3", "value_degrees": 110.4}
{"angle": "C9-C8-C3", "value_degrees": 112.4}
{"angle": "C8-C9-C10", "value_degrees": 114.2}
{"angle": "C9-C10-C11", "value_degrees": 120.2}
{"angle": "C9-C10-C15", "value_degrees": 121.4}